**Heats of reaction (computed, gas phase, 298.15 K, machine-learned potential, ±3 kJ/mol)**

reaction	type	ΔH (kJ/mol)
COCNc1cccc(C(C)(C)C)c1 + chlorine (ClCl) -> COCNc1ccc(Cl)c(C(C)(C)C)c1 + hydrogen chloride (Cl)	chlorination of the aromatic ring	-108.7
COCNc1cccc(C(C)=O)c1 + chlorine (ClCl) -> COCNc1ccc(Cl)c(C(C)=O)c1 + hydrogen chloride (Cl)	chlorination of the aromatic ring	-104.8
COCNc1cccc(C(N)=O)c1 + chlorine (ClCl) -> COCNc1cc(Cl)cc(C(N)=O)c1 + hydrogen chloride (Cl)	chlorination of the aromatic ring	-123.0
COCNc1cccc(C2CC2)c1 + chlorine (ClCl) -> COCNc1ccc(Cl)c(C2CC2)c1 + hydrogen chloride (Cl)	chlorination of the aromatic ring	-125.3
COCNc1cccc(C=O)c1 + methylamine (CN) -> CN=Cc1cccc(NCOC)c1 + water (O)	imine formation with methylamine	-17.8
COCNc1cccc(CN)c1 + chlorine (ClCl) -> COC(Cl)Nc1cccc(CN)c1 + hydrogen chloride (Cl)	chlorination of a saturated carbon	-142.8
COCNc1cccc(N(C)C)c1 + nitric acid (O[N+](=O)[O-]) -> COCNc1cc(N(C)C)cc([N+](=O)[O-])c1 + water (O)	nitration of the aromatic ring with nitric acid	-136.4
COCNc1cccc(N)c1 + nitric acid (O[N+](=O)[O-]) -> COCNc1cc(N)ccc1[N+](=O)[O-] + water (O)	nitration of the aromatic ring with nitric acid	-147.7
COCNc1cccc(NC(C)=O)c1 + methane (C) -> ethane (CC) + COCNc1cccc(NC=O)c1	exchange of groups with methane	33.1
COCNc1cccc(OC)c1 + chlorine (ClCl) -> COc1cccc(NC(Cl)OC)c1 + hydrogen chloride (Cl)	chlorination of a saturated carbon	-141.5
COCNc1cccc(S(C)(=O)=O)c1 + chlorine (ClCl) -> CS(=O)(=O)c1cccc(NCOCCl)c1 + hydrogen chloride (Cl)	chlorination of a saturated carbon	-135.5
COc1cccc(NCC#N)c1 + nitric acid (O[N+](=O)[O-]) -> COc1cc(NCC#N)ccc1[N+](=O)[O-] + water (O)	nitration of the aromatic ring with nitric acid	-106.0